Conformers of CS(=O)(=O)[C@@H](c1cnncn1)[C@@H]1CN1 (calculated, isolated molecules, atoms numbered as in the SMILES, hydrogens last, ±0.004 eV):

| conformer | shape | ΔE (eV) |
| --- | --- | --- |
| 1 | C1-S2-C5-C6 163°; S2-C5-C6-C7 -80°; S2-C5-C12-C13 149° | 0.000 |
| 2 | C1-S2-C5-C6 -81°; S2-C5-C6-C7 -101°; S2-C5-C12-C13 126° | 0.006 |
| 3 | C1-S2-C5-C6 63°; S2-C5-C6-C7 78°; S2-C5-C12-C13 167° | 0.053 |
| 4 | C1-S2-C5-C6 -55°; S2-C5-C6-C7 -81°; S2-C5-C12-C13 159° | 0.090 |
| 5 | C1-S2-C5-C6 62°; S2-C5-C6-C7 68°; S2-C5-C12-C13 -62° | 0.095 |